Reaction enthalpies from bond strengths (calculated, isolated molecules, 298.15 K, bond dissociation enthalpies in kJ/mol, ±2 kJ/mol)

O=C(OCF)C(O)O + S (hydrogen sulfide) -> OC(O)S + O=COCF; broken C-C in O=C(OCF)C(O)O 376.2, S-H in S (hydrogen sulfide) 380.5; formed C-S in OC(O)S 310.0, C-H in O=COCF 413.4; ΔH 756.7 - 723.4 = 33.3 kJ/mol

O=C(OCO)C(O)C(F)(F)F + O (water) -> O=C(O)C(O)C(F)(F)F + OCO; broken C-O in O=C(OCO)C(O)C(F)(F)F 422.0, O-H in O (water) 496.4; formed C-O in O=C(O)C(O)C(F)(F)F 463.7, O-H in OCO 439.4; ΔH 918.4 - 903.1 = 15.3 kJ/mol